Dissociation curves of C[C@@H](CF)N=O and CC=O, C···O, computed (gas phase, molecules kept rigid in the shapes that they have in contact, zero with the same shapes far apart, ±0.004 eV)

distance (Å): energy (eV)
2.72: -0.100
2.92: -0.152
3.12: -0.163
3.32: -0.156
3.52: -0.142
3.82: -0.117
4.12: -0.095
4.62: -0.068
5.12: -0.050
6.12: -0.028
7.12: -0.017
9.12: -0.009